# Reaction enthalpies from bond strengths, calculated (isolated molecules, 298.15 K, bond dissociation enthalpies in kcal/mol, ±0.5 kcal/mol)

COC(=O)C1CC1=O + CCl → C + O=C1CC1C(=O)OCCl: ΔH -3.8 kcal/mol
  broken: H-C in COC(=O)C1CC1=O 99.7, C-Cl in CCl 83.6
  formed: H-C in C 104.7, C-Cl in O=C1CC1C(=O)OCCl 82.4

COc1ccc(C2CC2=O)cc1 + O → COO + O=C1CC1c1ccccc1: ΔH 63.7 kcal/mol
  broken: O-C in COc1ccc(C2CC2=O)cc1 102.1, O-H in O 118.6
  formed: O-O in COO 44.1, C-H in O=C1CC1c1ccccc1 112.9